**Geometry, calculated (isolated molecules, Å, at the energy minimum)**

CS(=O)(=O)/C=C/[C@@H](C=O)c1ccc(Cl)cc1, C11H11ClO3S

Rotational constants (GHz): 0.637, 0.213, 0.180

27
C11H11ClO3S
C -2.80 -1.83 1.96
S -3.03 -1.19 0.34
O -4.03 -0.16 0.41
O -3.19 -2.30 -0.56
C -1.48 -0.44 -0.03
C -1.39 0.88 -0.10
C -0.15 1.63 -0.50
C 0.15 2.75 0.48
O -0.42 2.89 1.53
C 1.09 0.77 -0.65
C 1.74 0.28 0.48
C 2.86 -0.53 0.35
C 3.34 -0.84 -0.92
Cl 4.73 -1.85 -1.08
C 2.71 -0.36 -2.06
C 1.58 0.45 -1.91
H -2.63 -1.00 2.65
H -3.71 -2.36 2.21
H -1.96 -2.52 1.96
H -0.67 -1.13 -0.23
H -2.27 1.48 0.11
H -0.34 2.12 -1.46
H 0.96 3.43 0.17
H 1.37 0.52 1.46
H 3.37 -0.92 1.22
H 3.09 -0.61 -3.03
H 1.09 0.83 -2.80

CS(=O)(=O)c1cc(CN)cnc1B(O)O, C7H11BN2O4S

Rotational constants (GHz): 0.722, 0.432, 0.297

26
C7H11BN2O4S
C 2.17 -2.17 -1.07
S 1.85 -0.47 -1.39
O 1.52 -0.33 -2.78
O 2.93 0.30 -0.85
C 0.40 -0.11 -0.42
C 0.59 0.74 0.66
C -0.48 1.06 1.47
C -0.36 2.05 2.61
N -0.62 3.44 2.23
C -1.70 0.44 1.18
N -1.89 -0.38 0.15
C -0.86 -0.67 -0.69
B -1.34 -1.67 -1.85
O -2.53 -2.27 -1.65
O -0.65 -1.96 -2.98
H 3.07 -2.41 -1.64
H 1.33 -2.77 -1.42
H 2.35 -2.30 -0.01
H 1.58 1.15 0.84
H -1.06 1.78 3.40
H 0.64 1.99 3.03
H -1.56 3.53 1.85
H 0.02 3.73 1.51
H -2.56 0.62 1.80
H -2.93 -1.91 -0.85
H 0.12 -1.41 -3.12

C#CCOC(=O)c1cccc(C)c1, C11H10O2

Rotational constants (GHz): 2.157, 0.376, 0.322

23
C11H10O2
C 4.95 2.00 -1.23
C 3.77 2.17 -1.08
C 2.35 2.42 -0.90
O 1.73 1.18 -0.53
C 0.40 1.28 -0.34
O -0.21 2.31 -0.46
C -0.21 -0.02 0.04
C 0.54 -1.18 0.17
C -0.09 -2.37 0.54
C -1.46 -2.38 0.76
C -2.23 -1.23 0.63
C -3.71 -1.26 0.85
C -1.59 -0.05 0.27
H 5.99 1.84 -1.36
H 1.90 2.79 -1.82
H 2.17 3.16 -0.12
H 1.61 -1.16 -0.00
H 0.49 -3.27 0.65
H -1.94 -3.31 1.05
H -4.24 -1.47 -0.08
H -4.08 -0.30 1.22
H -3.99 -2.03 1.57
H -2.15 0.87 0.16